Computed reaction enthalpies from bond strengths (gas phase, 298.15 K, bond dissociation enthalpies in kcal/mol, from a machine-learned potential, ±0.5 kcal/mol)

CC(=O)OCSCCl + hydrogen peroxide (OO) -> OOCSCCl + acetic acid (CC(=O)O)
Broken: O-C in CC(=O)OCSCCl 98.9, O-O in hydrogen peroxide (OO) 50.1
Formed: O-O in OOCSCCl 44.2, C-O in acetic acid (CC(=O)O) 109.3
ΔH = 149.0 - 153.5 = -4.5 kcal/mol

NC(=O)COC(=O)C[N+](=O)[O-] + hydrogen peroxide (OO) -> water (O) + NC(=O)COC(=O)C(O)[N+](=O)[O-]
Broken: H-C in NC(=O)COC(=O)C[N+](=O)[O-] 98.9, O-O in hydrogen peroxide (OO) 50.1
Formed: H-O in water (O) 118.6, C-O in NC(=O)COC(=O)C(O)[N+](=O)[O-] 96.4
ΔH = 149.0 - 215.0 = -66.0 kcal/mol

fluorocyclohexane (FC1CCCCC1) + chloromethane (CCl) -> CC1CCC(F)CC1 + hydrogen chloride (Cl)
Broken: C-H in fluorocyclohexane (FC1CCCCC1) 99.3, C-Cl in chloromethane (CCl) 83.6
Formed: C-C in CC1CCC(F)CC1 89.5, H-Cl in hydrogen chloride (Cl) 103.0
ΔH = 182.9 - 192.5 = -9.6 kcal/mol